# Computed bonds broken and formed (gas phase, 298.15 K, bond dissociation enthalpies in kJ/mol, from a machine-learned potential, ±2 kJ/mol)

CC(C)(C)C(C)(C)CCN + methane, C → methylamine, CN + CCC(C)(C)C(C)(C)C: ΔH 18 kJ/mol
  broken: N-C in CC(C)(C)C(C)(C)CCN 353, C-H in methane, C 438
  formed: N-C in methylamine, CN 352, C-H in CCC(C)(C)C(C)(C)C 421

Cc1cc(S)c(Br)s1 + chlorine, ClCl → Sc1cc(CCl)sc1Br + hydrogen chloride, Cl: ΔH -108 kJ/mol
  broken: C-H in Cc1cc(S)c(Br)s1 363, Cl-Cl in chlorine, ClCl 242
  formed: C-Cl in Sc1cc(CCl)sc1Br 282, H-Cl in hydrogen chloride, Cl 431